Calculated acidities (gas phase, 298.15 K, ±0.03 eV)

NC(=O)c1c[nH]c2cc(-c3ccccc3)ccc12:

ion formed: atom, deprotonation enthalpy (eV)
NC(=O)c1c[n-]c2cc(-c3ccccc3)ccc12: N, 14.526
[NH-]C(=O)c1c[nH]c2cc(-c3ccccc3)ccc12: N, 15.378

NC(=O)c1c[nH]c2cc(C(=O)O)ccc12:

NC(=O)c1c[n-]c2cc(C(=O)O)ccc12: N, 14.328
NC(=O)c1c[nH]c2cc(C(=O)[O-])ccc12: O, 14.599
[NH-]C(=O)c1c[nH]c2cc(C(=O)O)ccc12: N, 15.227

NC(=O)c1c[nH]c2cc(C3CC3)ccc12:

NC(=O)c1c[n-]c2cc(C3CC3)ccc12: N, 14.655
[NH-]C(=O)c1c[nH]c2cc(C3CC3)ccc12: N, 15.483

NC(=O)c1c[nH]c2cc(Cl)ccc12:

NC(=O)c1c[n-]c2cc(Cl)ccc12: N, 14.415
[NH-]C(=O)c1c[nH]c2cc(Cl)ccc12: N, 15.277

NC(=O)c1c[nH]c2cc(N)ccc12:

NC(=O)c1c[n-]c2cc(N)ccc12: N, 14.746
[NH-]C(=O)c1c[nH]c2cc(N)ccc12: N, 15.528
[NH-]c1ccc2c(C(N)=O)c[nH]c2c1: N, 15.662

NC(=O)c1c[nH]c2cc([N+](=O)[O-])ccc12:

NC(=O)c1c[n-]c2cc([N+](=O)[O-])ccc12: N, 14.080
[NH-]C(=O)c1c[nH]c2cc([N+](=O)[O-])ccc12: N, 15.028

NC(=O)c1ccc2c(C(=O)O)c[nH]c2c1:

NC(=O)c1ccc2c(C(=O)O)c[n-]c2c1: N, 14.323
NC(=O)c1ccc2c(C(=O)[O-])c[nH]c2c1: O, 14.708
[NH-]C(=O)c1ccc2c(C(=O)O)c[nH]c2c1: N, 15.272

NC(=O)c1ccc2c(C(F)(F)F)c[nH]c2c1:

NC(=O)c1ccc2c(C(F)(F)F)c[n-]c2c1: N, 14.339
[NH-]C(=O)c1ccc2c(C(F)(F)F)c[nH]c2c1: N, 15.206

NC(=O)c1ccc2c(C(N)=O)c[nH]c2c1:

NC(=O)c1ccc2c(C(N)=O)c[n-]c2c1: N, 14.368
[NH-]C(=O)c1ccc2c(C(N)=O)c[nH]c2c1: N, 15.188
[NH-]C(=O)c1c[nH]c2cc(C(N)=O)ccc12: N, 15.244

NC(=O)c1ccc2c(CO)c[nH]c2c1:

NC(=O)c1ccc2c(CO)c[n-]c2c1: N, 14.629
[NH-]C(=O)c1ccc2c(CO)c[nH]c2c1: N, 15.345
NC(=O)c1ccc2c(C[O-])c[nH]c2c1: O, 16.009

NC(=O)c1ccc2c(Cl)c[nH]c2c1:

NC(=O)c1ccc2c(Cl)c[n-]c2c1: N, 14.522
[NH-]C(=O)c1ccc2c(Cl)c[nH]c2c1: N, 15.298

NC(=O)c1ccc2c(O)c[nH]c2c1:

NC(=O)c1ccc2c([O-])c[nH]c2c1: O, 15.031
[NH-]C(=O)c1ccc2c(O)c[nH]c2c1: N, 15.353